**Cube of single atoms of C and H, C9H10, computed**

Start (Å):
H (-0.00, 0.10, 0.00); C (0.95, 0.10, 0.01); H (1.98, -0.05, -0.02); C (1.98, 0.84, 0.06); H (1.97, 1.88, 0.04); C (1.21, 2.04, -0.13); H (0.40, 2.00, -0.01); C (0.01, 1.47, 0.01); H (0.01, -0.00, 1.48); C (1.37, 0.07, 2.02); H (2.02, 0.28, 2.03); C (1.96, 1.26, 2.02); H (1.83, 2.00, 1.91); C (0.84, 2.13, 1.98); H (0.03, 1.87, 2.01); C (0.03, 0.97, 2.03); H (2.03, 0.13, 0.95); C (1.99, 1.94, 1.01); H (-0.01, 2.03, 0.96)

Relaxed: C5H4, C2H4 (ethylene) and C2H2
Energy released: 9625 kJ/mol, ±2%

**Star of single atoms of C and N, C10N10**

Start (Å):
C -0.49 3.26 -0.02
N -0.75 2.00 -0.04
C -1.30 0.79 0.05
N -1.66 -0.36 0.03
C -2.00 -1.59 -0.03
N -2.52 -2.94 0.09
C -1.18 -2.60 -0.03
N -0.11 -1.88 -0.08
C 0.90 -0.96 0.14
N 1.99 -0.37 0.10
C 2.96 0.45 0.01
N 4.12 1.25 0.01
C 1.99 1.33 0.05
N 0.72 1.35 0.01
C -2.06 1.36 0.01
N -3.25 1.31 -0.02
C -3.06 0.47 0.10
N 1.11 -2.59 -0.02
C 2.31 -3.36 0.06
N 2.10 -1.64 -0.04

Relaxed: C7N6, C2N2 and CN2
Energy released: 1520 kcal/mol, ±2%

Relaxed positions (Å):
C (0.37, 0.70, -2.02); N (-0.54, 0.83, -1.29); C (-1.55, 0.96, -0.40); N (-2.10, -0.08, 0.32); C (-1.77, -1.38, 0.38); N (-2.15, -2.47, 0.99); C (-1.06, -2.51, 0.09); N (-0.12, -3.15, -0.49); C (1.12, -0.63, 1.20); N (2.40, -0.28, 0.84); C (3.45, 2.39, -1.10); N (4.37, 2.15, -1.76); C (2.36, 2.69, -0.30); N (1.44, 2.94, 0.36); C (-2.28, 2.03, 0.00); N (-3.29, 1.83, 0.94); C (-3.10, 0.55, 1.07); N (-0.09, -4.45, -0.14); C (0.10, -5.60, 0.05); N (2.27, -1.26, 1.66)

Heated to 2200 K, 1.5 ps at each temperature: C5N4, 2 C2N2 and CN2

**Wheel of single atoms of H and O, H22O5**

Start (Å):
H 3.10 -0.05 0.11
H 2.85 0.99 0.04
H 2.36 1.89 0.02
H 1.52 2.76 0.06
H 0.42 3.01 -0.02
H -0.54 3.00 0.08
H -1.63 2.61 -0.05
H -2.32 1.93 -0.04
H -2.83 1.04 0.02
H -3.09 -0.02 0.04
H -2.73 -1.04 0.02
H -2.31 -1.90 -0.06
H -1.48 -2.69 0.03
H -0.39 -2.95 -0.01
H 0.39 -2.98 0.06
H 1.53 -2.76 0.14
H 2.26 -1.96 0.01
H 2.77 -1.13 -0.03
O -2.10 0.07 -0.00
O -1.04 -0.09 0.05
O 0.01 0.09 -0.01
O 1.00 0.03 -0.08
O 2.02 0.08 -0.07
H -0.12 -2.08 -0.07
H 0.03 -1.03 0.05
H -0.04 1.01 0.07
H -0.05 1.97 -0.05

Relaxed: 2 H2O (water), HO2, 8 H2, O and H
Energy released: 1684 kcal/mol, ±2%

Heated to 2200 K, 1.5 ps at each temperature: 2 H2O (water), 8 H2 (hydrogen), O2 (oxygen), HO and H